**Bond dissociation enthalpies, computed (gas phase, 298.15 K, machine-learned potential, ±0.02 eV)**

**CC(C=O)C[SiH3]**

bond,radicals formed,bond dissociation enthalpy (eV)
C-H,[CH2]C(C=O)C[SiH3] + [H],4.431
C-H,CC([CH][SiH3])C=O + [H],4.251
Si-H,CC(C=O)C[SiH2] + [H],4.013
C-H,CC([C]=O)C[SiH3] + [H],3.868
C-Si,[CH2]C(C)C=O + [SiH3],3.712
C-H,C[C](C=O)C[SiH3] + [H],3.597
C-C,C[CH]C[SiH3] + [CH]=O,3.463
C-C,[CH3] + O=C[CH]C[SiH3],3.307
C-C,C[CH]C=O + [CH2][SiH3],3.274

**C#CCC(N)C(=O)O**

bond,radicals formed,bond dissociation enthalpy (eV)
C-H,[C]#CCC(N)C(=O)O + [H],5.774
C-C,[C]#C + [CH2]C(N)C(=O)O,5.465
O-H,C#CCC(N)C([O])=O + [H],4.743
C-O,C#CCC(N)[C]=O + [OH],4.719
N-H,C#CCC([NH])C(=O)O + [H],4.400
C-H,C#C[CH]C(N)C(=O)O + [H],3.896
C-C,C#CC[CH]N + O=[C]O,3.709
C-N,C#CC[CH]C(=O)O + [NH2],3.552
C-H,C#CC[C](N)C(=O)O + [H],3.434
C-C,C#C[CH2] + N[CH]C(=O)O,2.580

**C=CCC(C=C)OC=C**

bond,radicals formed,bond dissociation enthalpy (eV)
C-H,[CH]=COC(C=C)CC=C + [H],4.920
C-H,[CH]=CCC(C=C)OC=C + [H],4.865
C-H,[CH]=CC(CC=C)OC=C + [H],4.827
C-H,C=[C]OC(C=C)CC=C + [H],4.750
C-H,C=[C]C(CC=C)OC=C + [H],4.729
C-H,C=[C]CC(C=C)OC=C + [H],4.697
C-C,[CH]=C + [CH2]C(C=C)OC=C,4.411
C-O,C=CCC([O])C=C + [CH]=C,4.388
C-C,C=CC[CH]OC=C + [CH]=C,4.242
C-H,C=C[CH]C(C=C)OC=C + [H],3.826
C-H,C=CC[C](C=C)OC=C + [H],3.640
C-C,[CH2]C=C + C=C[CH]OC=C,2.561
C-O,C=C[CH]CC=C + C=C[O],2.261

**CO[SiH2]OC**

bond,radicals formed,bond dissociation enthalpy (eV)
O-Si,C[O] + CO[SiH2],5.202
C-H,[CH2]O[SiH2]OC + [H],4.199
Si-H,CO[SiH]OC + [H],4.150
C-O,[CH3] + CO[SiH2][O],4.070

**C=Cc1ccc(C2CC2)nc1**

bond,radicals formed,bond dissociation enthalpy (eV)
C-C,[CH]=C + [c]1ccc(C2CC2)nc1,5.077
C-H,C=Cc1c[c]c(C2CC2)nc1 + [H],4.891
C-H,[CH]=Cc1ccc(C2CC2)nc1 + [H],4.860
C-H,C=Cc1[c]cc(C2CC2)nc1 + [H],4.834
C-C,C=Cc1cc[c]nc1 + [CH]1CC1,4.826
C-H,C=Cc1ccc(C2[CH]C2)nc1 + [H],4.772
C-H,C=Cc1[c]nc(C2CC2)cc1 + [H],4.633
C-H,C=[C]c1ccc(C2CC2)nc1 + [H],4.486
C-H,C=Cc1ccc([C]2CC2)nc1 + [H],4.327

**O=[N+]([O-])c1ccc2cccc(C(F)(F)F)c2c1**

bond,radicals formed,bond dissociation enthalpy (eV)
C-F,O=[N+]([O-])c1ccc2cccc([C](F)F)c2c1 + [F],5.079
C-H,O=[N+]([O-])c1[c]c2c(C(F)(F)F)cccc2cc1 + [H],5.030
C-H,O=[N+]([O-])c1[c]cc2cccc(C(F)(F)F)c2c1 + [H],5.026
C-H,O=[N+]([O-])c1ccc2cc[c]c(C(F)(F)F)c2c1 + [H],4.958
C-H,O=[N+]([O-])c1c[c]c2cccc(C(F)(F)F)c2c1 + [H],4.943
C-H,O=[N+]([O-])c1ccc2c[c]cc(C(F)(F)F)c2c1 + [H],4.932
C-H,O=[N+]([O-])c1ccc2[c]ccc(C(F)(F)F)c2c1 + [H],4.932
C-C,O=[N+]([O-])c1ccc2ccc[c]c2c1 + F[C](F)F,4.725
C-N,O=[N+][O-] + FC(F)(F)c1cccc2cc[c]cc12,3.153

**C#Cc1ccc2c(CN)c[nH]c2c1**

bond,radicals formed,bond dissociation enthalpy (eV)
C-C,[C]#C + NCc1c[nH]c2c[c]ccc12,6.089
C-H,[C]#Cc1ccc2c(CN)c[nH]c2c1 + [H],5.529
C-H,C#Cc1ccc2c(CN)[c][nH]c2c1 + [H],5.168
C-H,C#Cc1[c]c2[nH]cc(CN)c2cc1 + [H],4.970
C-H,C#Cc1[c]cc2c(CN)c[nH]c2c1 + [H],4.948
C-H,C#Cc1c[c]c2c(CN)c[nH]c2c1 + [H],4.893
C-C,C#Cc1ccc2[c]c[nH]c2c1 + [CH2]N,4.456
N-H,C#Cc1ccc2c(C[NH])c[nH]c2c1 + [H],4.353
N-H,C#Cc1ccc2c(c1)[N]C=C2CN + [H],3.929
C-H,C#Cc1ccc2c([CH]N)c[nH]c2c1 + [H],3.557
C-N,C#Cc1ccc2c([CH2])c[nH]c2c1 + [NH2],3.161